# Computed electron affinities of radicals (isolated molecules, 298.15 K, machine-learned potential, ±0.5 kcal/mol)

radical: anion; electron affinity (kcal/mol)
- COc1cccc2ccc([S])cc12: COc1cccc2ccc([S-])cc12; 55.1
- CCCOc1cccc([O])c1: CCCOc1cccc([O-])c1; 51.9
- Cc1cccc(CC[NH])c1: Cc1cccc(CC[NH-])c1; 21.7
- [CH2]S(=O)(=O)C1CCC(C(=O)O)C1: [CH2-]S(=O)(=O)C1CCC(C(=O)O)C1; 54.9
- CS(=O)(=O)[C]1CCC(C(=O)O)C1: CS(=O)(=O)[C-]1CCC(C(=O)O)C1; 48.7
- CS(=O)(=O)C1CC[C](C(=O)O)C1: CS(=O)(=O)C1CC[C-](C(=O)O)C1; 45.0
- CS(=O)(=O)C1CCC(C([O])=O)C1: CS(=O)(=O)C1CCC(C(=O)[O-])C1; 92.2
- C=C[C](OCC=CO)S(C)(=O)=O: C=C[C-](OCC=CO)S(C)(=O)=O; 48.9
- C=CC(OCC=C[O])S(C)(=O)=O: C=CC(OCC=C[O-])S(C)(=O)=O; 61.3
- [CH2]S(=O)(=O)C(C=C)OCC=CO: C=CC(OCC=CO)S([CH2-])(=O)=O; 62.6
- C[Si](C)(C)CSC(=O)[CH]C#N: C[Si](C)(C)CSC(=O)[CH-]C#N; 71.7
- COC[N]C(=O)NC[N+](=O)[O-]: COC[N-]C(=O)NC[N+](=O)[O-]; 74.6
- COCNC(=O)[N]C[N+](=O)[O-]: COCNC(=O)[N-]C[N+](=O)[O-]; 83.6